# Electron affinities of radicals, computed (gas phase, 298.15 K, from a machine-learned potential, ±1.8 kJ/mol)

radical: anion; electron affinity (kJ/mol)
- C=CC1=C[N]C=C1: C=Cc1cc[n-]c1; 222